**Computed tautomers (isolated molecules, 298.15 K, ±1.9 kJ/mol)**

tautomer A: tautomer B, ΔH (A to B) (kJ/mol), ΔG (A to B) (kJ/mol)
CC(=O)CBCCl: CC(O)=CBCCl, 7.9, 11.1
CC(=O)CBCCl: C=C(O)CBCCl, 57.2, 62.7
CC(=O)CBc1cccs1: C=C(O)CBc1cccs1, 54.0, 55.5
CC(=O)CBc1cccs1: CC(O)=CBc1cccs1, 5.4, 7.6
CC(=O)CCBOC(C)=O: C=C(O)CCBOC(=C)O, 140.8, 146.6
CC(=O)CCBOC(C)=O: CC(=O)OBCC=C(C)O, 42.0, 44.9
CC(=O)CCBOC(C)=O: C=C(O)OBCCC(C)=O, 86.7, 88.0
CC(=O)CCBOC(C)=O: C=C(O)CCBOC(C)=O, 45.1, 48.4